Calculated heats of reaction (isolated molecules, 298.15 K, machine-learned potential, ±0.03 eV)

reaction	type	reaction enthalpy (eV)	Gibbs energy of reaction (eV)
OCc1cc(F)on1 = O=Cc1cc(F)on1 + hydrogen ([H][H])	loss of hydrogen from the alcohol	0.793	0.437
OCc1cc(F)on1 + chlorine (ClCl) = OCc1noc(F)c1Cl + hydrogen chloride (Cl)	chlorination of the aromatic ring	-0.968	-0.941
OCc1cc(S)no1 = O=Cc1cc(S)no1 + hydrogen ([H][H])	loss of hydrogen from the alcohol	0.779	0.431
OCc1cc(S)no1 + chlorine (ClCl) = OC(Cl)c1cc(S)no1 + hydrogen chloride (Cl)	chlorination of a saturated carbon	-1.334	-1.284
OCc1cc(S)on1 = O=Cc1cc(S)on1 + hydrogen ([H][H])	loss of hydrogen from the alcohol	0.772	0.415
Oc1cc(-c2ccccc2)on1 + nitric acid (O[N+](=O)[O-]) = O=[N+]([O-])c1ccc(-c2cc(O)no2)cc1 + water (O)	nitration of the aromatic ring with nitric acid	-1.281	-1.222
Oc1cc(-c2ccccc2)on1 + nitric acid (O[N+](=O)[O-]) = O=[N+]([O-])c1ccccc1-c1cc(O)no1 + water (O)	nitration of the aromatic ring with nitric acid	-1.016	-0.956
Oc1cc(C(F)(F)F)on1 + chlorine (ClCl) = Oc1noc(C(F)(F)F)c1Cl + hydrogen chloride (Cl)	chlorination of the aromatic ring	-0.923	-0.898
Oc1cc(C(F)(F)F)on1 + methane (C) = Cc1cc(O)no1 + fluoroform (FC(F)F)	exchange of groups with methane	-0.148	-0.229
Oc1cc(C2CC2)no1 + hydrogen ([H][H]) = CC(C)c1cc(O)on1	opening of the three-membered ring with hydrogen	-1.632	-1.293
Oc1cc(C2CC2)no1 + chlorine (ClCl) = Oc1cc(C2CC2Cl)no1 + hydrogen chloride (Cl)	chlorination of a saturated carbon	-1.220	-1.199
Oc1cc(Cl)no1 + nitric acid (O[N+](=O)[O-]) = O=[N+]([O-])c1c(Cl)noc1O + water (O)	nitration of the aromatic ring with nitric acid	-1.156	-1.072
Oc1cc(Cl)no1 + chlorine (ClCl) = Oc1onc(Cl)c1Cl + hydrogen chloride (Cl)	chlorination of the aromatic ring	-0.989	-0.971
Oc1cc(Cl)on1 + nitric acid (O[N+](=O)[O-]) = O=[N+]([O-])c1c(O)noc1Cl + water (O)	nitration of the aromatic ring with nitric acid	-0.976	-0.904
Oc1cc(Cl)on1 + chlorine (ClCl) = Oc1noc(Cl)c1Cl + hydrogen chloride (Cl)	chlorination of the aromatic ring	-1.000	-0.985
Oc1cc(F)no1 + chlorine (ClCl) = Oc1onc(F)c1Cl + hydrogen chloride (Cl)	chlorination of the aromatic ring	-0.941	-0.925
Oc1cc(F)no1 + nitric acid (O[N+](=O)[O-]) = O=[N+]([O-])c1c(F)noc1O + water (O)	nitration of the aromatic ring with nitric acid	-1.104	-1.023
Oc1cc(S)no1 + chlorine (ClCl) = Oc1onc(S)c1Cl + hydrogen chloride (Cl)	chlorination of the aromatic ring	-1.022	-1.004
Oc1cc(S)no1 + nitric acid (O[N+](=O)[O-]) = O=[N+]([O-])c1c(S)noc1O + water (O)	nitration of the aromatic ring with nitric acid	-1.300	-1.204
Oc1cc(S)on1 + nitric acid (O[N+](=O)[O-]) = O=[N+]([O-])c1c(O)noc1S + water (O)	nitration of the aromatic ring with nitric acid	-1.188	-1.063
Oc1cc(S)on1 + chlorine (ClCl) = Oc1noc(S)c1Cl + hydrogen chloride (Cl)	chlorination of the aromatic ring	-1.046	-1.004
Sc1cc(Br)no1 + nitric acid (O[N+](=O)[O-]) = O=[N+]([O-])c1c(Br)noc1S + water (O)	nitration of the aromatic ring with nitric acid	-1.009	-0.899
Sc1cc(Br)no1 + chlorine (ClCl) = Sc1onc(Br)c1Cl + hydrogen chloride (Cl)	chlorination of the aromatic ring	-1.060	-1.015